## Geometry (computed, gas phase, Å, at the energy minimum)

### CC(=O)Oc1cnccc1Cl, C7H6ClNO2

17
C7H6ClNO2
Cl 0.7357 -2.2488 -0.7474
C 0.4115 -0.7655 2.9307
H 0.1967 1.6667 -3.6211
O 1.2652 1.0394 -1.3544
C 0.1290 0.8465 -1.6704
H -0.7182 0.1484 -3.4739
H 1.3030 -2.5212 2.0518
C -0.3346 -0.0648 0.4267
C -0.6276 0.7063 1.5421
C 0.3678 -1.2492 0.5989
H -1.4305 1.6433 -2.8833
N -0.2700 0.3725 2.7805
H -1.1799 1.6276 1.4104
O -0.8058 0.3234 -0.8093
C 0.7538 -1.6079 1.8811
C -0.4942 1.1045 -3.0039
H 0.6981 -1.0213 3.9416

Rotational constants (GHz): 1.542, 0.814, 0.596

### CC(=O)Oc1cnccc1F, C7H6FNO2

17
C7H6FNO2
F 0.7234 -1.5318 -1.2590
C 1.6028 2.4905 -1.3343
O -0.4014 1.1966 -1.6934
C -0.0073 -0.1844 0.5174
H 2.5417 1.9840 -1.5495
C -0.0447 -1.3781 -0.1845
C 0.5564 1.4669 -1.0319
H 1.2940 3.0760 -2.1922
N -1.6020 -1.0358 2.0875
C -0.8670 -2.3983 0.2459
O 0.8432 0.8395 0.1568
H -0.7807 0.8610 2.2057
C -1.6252 -2.1722 1.3891
H -2.2822 -2.9468 1.7601
H 1.7603 3.1296 -0.4693
C -0.8032 -0.0643 1.6448
H -0.9081 -3.3325 -0.2930

Rotational constants (GHz): 2.354, 0.819, 0.683

### CC(=O)Oc1cnccc1S, C7H7NO2S

18
C7H7NO2S
C 1.0647 -0.3151 -1.5566
H -2.9369 0.7807 1.9776
O 0.9755 0.8383 -1.8551
H -1.4697 2.4724 3.0231
H 2.0477 -0.9983 -3.3035
H 1.8075 1.1371 0.9254
N 0.2406 1.8973 2.0355
H -1.4027 -1.9363 -0.5570
H 0.8942 -2.1564 -2.6005
C 0.7524 1.0475 1.1493
C 0.0041 0.0715 0.5071
H 2.4499 -1.9076 -1.8226
O 0.6098 -0.8231 -0.3629
S -2.3885 -1.2491 0.0275
C -1.8904 0.8329 1.7127
C -1.3516 -0.0567 0.7828
C 1.6586 -1.4134 -2.3813
C -1.0651 1.7785 2.2986

Rotational constants (GHz): 1.386, 0.819, 0.559

### CC(=O)Oc1cnccc1S(C)(=O)=O, C8H9NO4S

23
C8H9NO4S
S 1.2946 -0.1305 -1.2826
C -0.4400 -0.3316 -0.9284
C -2.5126 0.1429 0.1714
O 1.4482 -0.3644 -2.6865
C -1.1420 -1.2521 -1.7013
C -1.1492 0.3847 0.0308
H 1.5480 2.0347 3.1536
O 1.7473 1.0982 -0.7023
O 0.6089 -0.0702 1.9775
N -3.1843 -0.7427 -0.5573
H -3.0637 -2.1369 -2.0660
H -3.0664 0.7097 0.9083
H 1.8382 -1.3776 0.6369
H 1.5645 2.7519 1.5232
C -2.4996 -1.4267 -1.4775
O -0.6165 1.4004 0.7915
C 0.3364 1.0673 1.7129
H -0.6313 -1.7994 -2.4803
C 0.9432 2.2982 2.2938
H 0.1678 3.0087 2.5680
C 2.0441 -1.4746 -0.4245
H 3.1091 -1.3858 -0.6308
H 1.6553 -2.4042 -0.8305

Rotational constants (GHz): 0.792, 0.691, 0.434

### CC(=O)Oc1cnccc1[N+](=O)[O-], C7H6N2O4

19
C7H6N2O4
N 1.1135 1.5104 -0.8809
C -1.9117 -0.5070 0.0155
H -2.1772 -1.5231 0.2769
H -3.3748 2.3521 -0.4339
H 2.9324 -1.8167 0.2084
N -2.8908 0.3889 -0.0525
H -1.0310 3.0526 -0.9623
H 2.5899 -2.5440 1.7955
O 0.7212 -0.7588 1.9769
C -2.5630 1.6401 -0.3874
C -0.2602 1.0941 -0.5824
C 1.0396 -1.3515 0.9914
C 2.1764 -2.3021 0.8236
H 1.8472 -3.2000 0.3075
O 1.2482 2.4642 -1.6310
C -0.5746 -0.2113 -0.2313
O 0.3553 -1.2192 -0.2026
O 2.0266 0.8910 -0.3568
C -1.2672 2.0403 -0.6747

Rotational constants (GHz): 1.173, 0.780, 0.517

### CC(=O)c1ccncc1-c1ccccc1, C13H11NO

26
C13H11NO
H -2.1492 1.8206 2.0333
C 2.9345 1.1555 0.0718
H 3.2825 2.9645 -1.0311
H -0.5545 1.0482 1.8207
C -0.1099 -1.0700 -0.0889
C -1.4682 -0.8860 0.1907
H -1.0971 2.3084 0.7075
O -3.2133 0.6732 -0.0322
H 1.1171 2.8553 -2.2265
H -0.4418 0.9923 -1.7941
H 1.3904 -2.5628 -0.4397
C -1.4199 1.4613 1.3102
N -0.4114 -3.4702 -0.0523
C -2.2791 -2.0119 0.3074
C 2.5978 2.1508 -0.8396
H -2.3173 -4.1599 0.3008
C 1.3793 2.0917 -1.5080
C 0.3482 -2.3873 -0.2004
H -3.3346 -1.8927 0.5046
C 2.0548 0.1080 0.3182
C 0.4988 1.0457 -1.2608
H 3.8799 1.1961 0.5939
C 0.8241 0.0478 -0.3390
C -2.1126 0.4518 0.4256
C -1.7104 -3.2711 0.1917
H 2.3120 -0.6590 1.0365

Rotational constants (GHz): 0.988, 0.498, 0.370